**Reaction thermochemistry, computed (gas phase, 298.15 K, ±4 kJ/mol)**

reaction: type | heat of reaction (kJ/mol)
CC(C)c1cccc2ccc(C=O)cc12 + ClCl (chlorine) -> CC(CCl)c1cccc2ccc(C=O)cc12 + Cl (hydrogen chloride): chlorination of a saturated carbon | -120.4